## Effects of one substituent (computed, isolated molecules, 298.15 K, ±0.6 kcal/mol)

### Bond dissociation enthalpy

{"substituent": "carboxymethyl", "molecule": "O=C(O)CCC(C(=O)O)c1ccco1", "product": "O=C(O)C[CH]C(C(=O)O)c1ccco1 + [H]", "bond_dissociation_enthalpy_kcal_per_mol": 101.3}
{"substituent": "4-pyridyl", "molecule": "O=C(O)C(Cc1ccncc1)c1ccco1", "product": "O=C(O)C([CH]c1ccncc1)c1ccco1 + [H]", "bond_dissociation_enthalpy_kcal_per_mol": 91.1}
{"substituent": "nitro", "molecule": "O=C(O)C(C[N+](=O)[O-])c1ccco1", "product": "O=C(O)C([CH][N+](=O)[O-])c1ccco1 + [H]", "bond_dissociation_enthalpy_kcal_per_mol": 99.6}
{"substituent": "H", "molecule": "CC(C(=O)O)c1ccco1", "product": "[CH2]C(C(=O)O)c1ccco1 + [H]", "bond_dissociation_enthalpy_kcal_per_mol": 103.0}
{"substituent": "hydroxy", "molecule": "O=C(O)C(CO)c1ccco1", "product": "O=C(O)C([CH]O)c1ccco1 + [H]", "bond_dissociation_enthalpy_kcal_per_mol": 94.8}
{"substituent": "methyl", "molecule": "CCC(C(=O)O)c1ccco1", "product": "C[CH]C(C(=O)O)c1ccco1 + [H]", "bond_dissociation_enthalpy_kcal_per_mol": 99.7}
{"substituent": "bromo", "molecule": "O=C(O)C(CBr)c1ccco1", "product": "O=C(O)C([CH]Br)c1ccco1 + [H]", "bond_dissociation_enthalpy_kcal_per_mol": 100.4}

{"substituent": "2-thienyl", "molecule": "COCOCc1cccs1", "product": "COC[O] + [CH2]c1cccs1", "bond_dissociation_enthalpy_kcal_per_mol": 70.1}
{"substituent": "hydroxy", "molecule": "COCOCO", "product": "COC[O] + [CH2]O", "bond_dissociation_enthalpy_kcal_per_mol": 88.8}
{"substituent": "ethyl", "molecule": "CCCOCOC", "product": "[CH2]CC + COC[O]", "bond_dissociation_enthalpy_kcal_per_mol": 85.6}
{"substituent": "fluoro", "molecule": "COCOCF", "product": "COC[O] + [CH2]F", "bond_dissociation_enthalpy_kcal_per_mol": 92.9}
{"substituent": "trifluoromethyl", "molecule": "COCOCC(F)(F)F", "product": "COC[O] + [CH2]C(F)(F)F", "bond_dissociation_enthalpy_kcal_per_mol": 84.8}
{"substituent": "bromo", "molecule": "COCOCBr", "product": "COC[O] + [CH2]Br", "bond_dissociation_enthalpy_kcal_per_mol": 86.0}
{"substituent": "ethynyl", "molecule": "C#CCOCOC", "product": "C#C[CH2] + COC[O]", "bond_dissociation_enthalpy_kcal_per_mol": 71.5}
{"substituent": "mercapto", "molecule": "COCOCS", "product": "COC[O] + [CH2]S", "bond_dissociation_enthalpy_kcal_per_mol": 79.7}
{"substituent": "nitro", "molecule": "COCOC[N+](=O)[O-]", "product": "COC[O] + [CH2][N+](=O)[O-]", "bond_dissociation_enthalpy_kcal_per_mol": 85.9}
{"substituent": "dimethylamino", "molecule": "COCOCN(C)C", "product": "COC[O] + [CH2]N(C)C", "bond_dissociation_enthalpy_kcal_per_mol": 80.8}
{"substituent": "acetoxy", "molecule": "COCOCOC(C)=O", "product": "COC[O] + [CH2]OC(C)=O", "bond_dissociation_enthalpy_kcal_per_mol": 87.3}
{"substituent": "phenyl", "molecule": "COCOCc1ccccc1", "product": "COC[O] + [CH2]c1ccccc1", "bond_dissociation_enthalpy_kcal_per_mol": 72.5}
{"substituent": "methoxycarbonyl", "molecule": "COCOCC(=O)OC", "product": "COC[O] + [CH2]C(=O)OC", "bond_dissociation_enthalpy_kcal_per_mol": 79.0}
{"substituent": "H", "molecule": "COCOC", "product": "[CH3] + COC[O]", "bond_dissociation_enthalpy_kcal_per_mol": 83.1}
{"substituent": "trifluoromethoxy", "molecule": "COCOCOC(F)(F)F", "product": "COC[O] + [CH2]OC(F)(F)F", "bond_dissociation_enthalpy_kcal_per_mol": 88.8}
{"substituent": "methylsulfonyl", "molecule": "COCOCS(C)(=O)=O", "product": "COC[O] + [CH2]S(C)(=O)=O", "bond_dissociation_enthalpy_kcal_per_mol": 86.4}
{"substituent": "acetyl", "molecule": "COCOCC(C)=O", "product": "COC[O] + [CH2]C(C)=O", "bond_dissociation_enthalpy_kcal_per_mol": 77.8}
{"substituent": "difluoromethyl", "molecule": "COCOCC(F)F", "product": "COC[O] + [CH2]C(F)F", "bond_dissociation_enthalpy_kcal_per_mol": 85.3}
{"substituent": "4-nitrophenyl", "molecule": "COCOCc1ccc([N+](=O)[O-])cc1", "product": "COC[O] + [CH2]c1ccc([N+](=O)[O-])cc1", "bond_dissociation_enthalpy_kcal_per_mol": 71.7}
{"substituent": "benzyl", "molecule": "COCOCCc1ccccc1", "product": "COC[O] + [CH2]Cc1ccccc1", "bond_dissociation_enthalpy_kcal_per_mol": 86.9}

### Hydration of the carbonyl group with O

{"substituent": "carboxymethyl", "molecule": "O=C(O)CC(=O)C(=O)O", "product": "O=C(O)CC(O)(O)C(=O)O", "reaction_enthalpy_kcal_per_mol": -10.8}
{"substituent": "fluoromethyl", "molecule": "O=C(O)C(=O)CF", "product": "O=C(O)C(O)(O)CF", "reaction_enthalpy_kcal_per_mol": -10.2}
{"substituent": "4-cyanophenyl", "molecule": "N#Cc1ccc(C(=O)C(=O)O)cc1", "product": "N#Cc1ccc(C(O)(O)C(=O)O)cc1", "reaction_enthalpy_kcal_per_mol": -6.6}
{"substituent": "isopropenyl", "molecule": "C=C(C)C(=O)C(=O)O", "product": "C=C(C)C(O)(O)C(=O)O", "reaction_enthalpy_kcal_per_mol": -4.5}
{"substituent": "4-fluorophenyl", "molecule": "O=C(O)C(=O)c1ccc(F)cc1", "product": "O=C(O)C(O)(O)c1ccc(F)cc1", "reaction_enthalpy_kcal_per_mol": -4.7}
{"substituent": "trifluoromethyl", "molecule": "O=C(O)C(=O)C(F)(F)F", "product": "O=C(O)C(O)(O)C(F)(F)F", "reaction_enthalpy_kcal_per_mol": -15.4}
{"substituent": "benzyl", "molecule": "O=C(O)C(=O)Cc1ccccc1", "product": "O=C(O)C(O)(O)Cc1ccccc1", "reaction_enthalpy_kcal_per_mol": -7.6}
{"substituent": "H", "molecule": "O=CC(=O)O", "product": "O=C(O)C(O)O", "reaction_enthalpy_kcal_per_mol": -9.4}